Conformers of CC(=O)OCOC(=S)CC1CCC1, calculated (isolated molecules, atoms numbered as in the SMILES, hydrogens last, ±0.004 eV):

conformer: shape | relative energy (eV)
1: C1-C2-O4-C5 -177°; C2-O4-C5-O6 76°; O4-C5-O6-C7 76°; C5-O6-C7-S8 6°; O6-C7-C9-C10 67° | 0.000
2: C1-C2-O4-C5 179°; C2-O4-C5-O6 -82°; O4-C5-O6-C7 -179°; C5-O6-C7-S8 1°; O6-C7-C9-C10 -71° | 0.008
3: C1-C2-O4-C5 179°; C2-O4-C5-O6 -81°; O4-C5-O6-C7 -178°; C5-O6-C7-S8 1°; O6-C7-C9-C10 -86° | 0.013
4: C1-C2-O4-C5 -179°; C2-O4-C5-O6 80°; O4-C5-O6-C7 81°; C5-O6-C7-S8 1°; O6-C7-C9-C10 -86° | 0.025
5: C1-C2-O4-C5 179°; C2-O4-C5-O6 -81°; O4-C5-O6-C7 -176°; C5-O6-C7-S8 1°; O6-C7-C9-C10 -67° | 0.040